Dissociation curves, calculated (isolated molecules, molecules kept rigid in the shapes that they have in contact, zero with the same shapes far apart, ±0.4 kJ/mol)

C/C=C/C(F)F and Clc1ccccc1 (chlorobenzene), C···Cl:

distance (Å)	interaction energy (kJ/mol)
3.52	-11.1
3.72	-18.1
3.92	-19.8
4.12	-18.8
4.32	-16.8
4.62	-13.3
4.92	-10.1
5.42	-6.2
5.92	-3.8
6.92	-1.5
7.92	-0.7
9.92	-0.1

C[C@@](N)(O)C=O and O (water), O···H:

distance (Å)	interaction energy (kJ/mol)
1.55	-11.8
1.75	-28.9
1.95	-32.6
2.15	-30.7
2.35	-26.6
2.65	-20.2
2.95	-14.8
3.45	-8.7
3.95	-5.2
4.95	-2.1
5.95	-1.0
7.95	-0.4

COC(C)(O)O and Cc1ccccc1 (toluene), H···C:

distance (Å)	interaction energy (kJ/mol)
1.96	-12.0
2.16	-24.2
2.36	-27.0
2.56	-25.4
2.76	-22.3
3.06	-17.2
3.36	-12.8
3.86	-7.9
4.36	-5.0
5.36	-2.2
6.36	-1.2
8.36	-0.4

C[C@@H](CO)CS and NC=O (formamide), O···H:

distance (Å)	interaction energy (kJ/mol)
1.50	-20.3
1.70	-43.3
1.90	-48.4
2.10	-45.6
2.30	-39.9
2.60	-30.9
2.90	-23.2
3.40	-14.3
3.90	-9.0
4.90	-4.1
5.90	-2.0
7.90	-0.8

F (hydrogen fluoride) and C=C (ethylene), H···C:

distance (Å)	interaction energy (kJ/mol)
1.86	-8.1
2.06	-17.0
2.26	-19.0
2.46	-17.9
2.66	-15.6
2.96	-11.8
3.26	-8.6
3.76	-5.0
4.26	-3.0
5.26	-1.2
6.26	-0.6
8.26	-0.2

C[S@@](=O)CO[SiH3] and Clc1ccccc1 (chlorobenzene), S···C:

distance (Å)	interaction energy (kJ/mol)
3.09	-9.3
3.29	-18.1
3.49	-20.1
3.69	-18.9
3.89	-16.4
4.19	-12.5
4.49	-9.1
4.99	-5.2
5.49	-3.0
6.49	-1.1
7.49	-0.4
9.49	0.0